**Calculated bond dissociation enthalpy by substituent (gas phase, 298.15 K, from a machine-learned potential, ±0.5 kcal/mol)**

{"substituent": "isopropyl", "molecule": "CSCNCC(C)C", "product": "CSC[N]CC(C)C + [H]", "bond_dissociation_enthalpy_kcal_per_mol": 94.2}
{"substituent": "carbamoyl", "molecule": "CSCNCC(N)=O", "product": "CSC[N]CC(N)=O + [H]", "bond_dissociation_enthalpy_kcal_per_mol": 94.2}
{"substituent": "ethyl", "molecule": "CCCNCSC", "product": "CCC[N]CSC + [H]", "bond_dissociation_enthalpy_kcal_per_mol": 94.4}
{"substituent": "cyclopropyl", "molecule": "CSCNCC1CC1", "product": "CSC[N]CC1CC1 + [H]", "bond_dissociation_enthalpy_kcal_per_mol": 94.7}
{"substituent": "methyl", "molecule": "CCNCSC", "product": "CC[N]CSC + [H]", "bond_dissociation_enthalpy_kcal_per_mol": 94.9}
{"substituent": "amino", "molecule": "CSCNCN", "product": "CSC[N]CN + [H]", "bond_dissociation_enthalpy_kcal_per_mol": 95.4}
{"substituent": "phenyl", "molecule": "CSCNCc1ccccc1", "product": "CSC[N]Cc1ccccc1 + [H]", "bond_dissociation_enthalpy_kcal_per_mol": 95.5}
{"substituent": "hydroxymethyl", "molecule": "CSCNCCO", "product": "CSC[N]CCO + [H]", "bond_dissociation_enthalpy_kcal_per_mol": 95.9}
{"substituent": "vinyl", "molecule": "C=CCNCSC", "product": "C=CC[N]CSC + [H]", "bond_dissociation_enthalpy_kcal_per_mol": 95.9}
{"substituent": "trifluoromethyl", "molecule": "CSCNCC(F)(F)F", "product": "CSC[N]CC(F)(F)F + [H]", "bond_dissociation_enthalpy_kcal_per_mol": 96.0}
{"substituent": "methylthio", "molecule": "CSCNCSC", "product": "CSC[N]CSC + [H]", "bond_dissociation_enthalpy_kcal_per_mol": 96.1}
{"substituent": "ethynyl", "molecule": "C#CCNCSC", "product": "C#CC[N]CSC + [H]", "bond_dissociation_enthalpy_kcal_per_mol": 96.7}
{"substituent": "methoxy", "molecule": "COCNCSC", "product": "COC[N]CSC + [H]", "bond_dissociation_enthalpy_kcal_per_mol": 96.8}
{"substituent": "hydroxy", "molecule": "CSCNCO", "product": "CSC[N]CO + [H]", "bond_dissociation_enthalpy_kcal_per_mol": 96.9}
{"substituent": "carboxy", "molecule": "CSCNCC(=O)O", "product": "CSC[N]CC(=O)O + [H]", "bond_dissociation_enthalpy_kcal_per_mol": 97.2}
{"substituent": "cyano", "molecule": "CSCNCC#N", "product": "CSC[N]CC#N + [H]", "bond_dissociation_enthalpy_kcal_per_mol": 97.4}
{"substituent": "acetamido", "molecule": "CSCNCNC(C)=O", "product": "CSC[N]CNC(C)=O + [H]", "bond_dissociation_enthalpy_kcal_per_mol": 97.8}
{"substituent": "methoxycarbonyl", "molecule": "COC(=O)CNCSC", "product": "COC(=O)C[N]CSC + [H]", "bond_dissociation_enthalpy_kcal_per_mol": 99.0}
{"substituent": "bromo", "molecule": "CSCNCBr", "product": "CSC[N]CBr + [H]", "bond_dissociation_enthalpy_kcal_per_mol": 99.4}
{"substituent": "fluoro", "molecule": "CSCNCF", "product": "CSC[N]CF + [H]", "bond_dissociation_enthalpy_kcal_per_mol": 99.5}